Deprotonation enthalpies, computed (isolated molecules, 298.15 K, from a machine-learned potential, ±0.4 kcal/mol)

**CS(=O)CSCCCl**

| ion formed | atom | deprotonation enthalpy (kcal/mol) |
| --- | --- | --- |
| CS(=O)[CH-]SCCCl | C | 352.9 |
| [CH2-]S(=O)CSCCCl | C | 364.5 |

**CS(=O)CSC[N+](=O)[O-]**

| ion formed | atom | deprotonation enthalpy (kcal/mol) |
| --- | --- | --- |
| CS(=O)CS[CH-][N+](=O)[O-] | C | 336.1 |
| CS(=O)[CH-]SC[N+](=O)[O-] | C | 348.1 |
| [CH2-]S(=O)CSC[N+](=O)[O-] | C | 359.9 |

**CSCB(O)O**

| ion formed | atom | deprotonation enthalpy (kcal/mol) |
| --- | --- | --- |
| CSCB([O-])O | O | 354.7 |

**CSCS(C)(=O)=O**

| ion formed | atom | deprotonation enthalpy (kcal/mol) |
| --- | --- | --- |
| CS[CH-]S(C)(=O)=O | C | 355.4 |
| [CH2-]S(=O)(=O)CSC | C | 363.4 |

**CSCS(C)=O**

| ion formed | atom | deprotonation enthalpy (kcal/mol) |
| --- | --- | --- |
| CS[CH-]S(C)=O | C | 361.8 |
| [CH2-]S(=O)CSC | C | 370.2 |